Geometry and vibrations (calculated, gas phase, Å, at the energy minimum)

O[C@@H](/C=C/c1ccccc1)C(F)F, C10H10F2O:

23
C10H10F2O
O 0.30 -1.66 -2.73
H 0.41 4.50 0.57
C 0.29 3.48 0.91
H 0.37 -2.35 -3.39
H -1.85 -2.70 -1.47
H 0.21 0.38 -1.65
H 1.19 -2.92 -1.33
C -0.90 -3.22 -1.37
C 0.25 -1.26 -0.38
C 0.31 2.44 -0.01
C -0.04 0.85 1.76
H 0.09 4.02 2.98
C 0.11 3.21 2.26
C 0.15 1.11 0.40
H 0.27 -1.66 0.63
C -0.05 1.89 2.68
C 0.20 0.05 -0.62
F -0.87 -3.89 -0.20
H -0.18 -0.16 2.11
H 0.45 2.65 -1.06
C 0.30 -2.29 -1.46
H -0.20 1.68 3.73
F -0.81 -4.14 -2.37

Vibrational wavenumbers, cm⁻¹: 18, 58, 67, 87, 134, 202, 226, 273, 311, 363, 408, 416, 429, 504, 520, 535, 588, 628, 700, 709, 758, 844, 857, 867, 931, 977, 988, 1001, 1010, 1018, 1051, 1084, 1100, 1121, 1152, 1169, 1174, 1201, 1225, 1239, 1298, 1316, 1333, 1348, 1365, 1381, 1424, 1438, 1485, 1534, 1628, 1651, 1714, 3002, 3116, 3174, 3178, 3180, 3185, 3191, 3199, 3209, 3838
Zero-point energy: 113.1 kcal/mol
Entropy at 298.15 K (vibrations below 60 cm^-1 counted as 60): 457.3 J/(mol K)
Rotational constants (GHz): 2.227, 0.308, 0.276

O[C@@H](/C=C\c1ccccc1)C(F)F, C10H10F2O:

23
C10H10F2O
C -0.99 -1.13 1.42
H -1.98 -0.48 3.26
C 2.26 1.06 -0.70
C 0.15 0.52 -2.42
H 0.80 1.00 0.87
H -0.99 -2.96 2.08
H 3.49 1.10 -2.46
C -1.46 0.37 -0.56
C -0.98 -0.55 2.82
C -0.09 0.59 -1.04
C 0.98 0.88 -0.19
H -0.67 0.31 -3.09
F -0.23 -1.36 3.63
H -2.24 0.81 -1.17
H 3.08 1.29 -0.03
C 1.43 0.69 -2.93
H 1.60 0.62 -3.99
F -0.40 0.67 2.84
H -2.92 -0.43 0.70
O -1.55 -2.43 1.50
H 0.05 -1.17 1.07
C -1.85 -0.34 0.50
C 2.49 0.96 -2.07

Vibrational wavenumbers, cm⁻¹: 39, 61, 70, 110, 135, 204, 242, 310, 341, 366, 413, 415, 454, 489, 509, 576, 599, 626, 686, 714, 744, 790, 824, 865, 944, 994, 1002, 1010, 1017, 1038, 1052, 1087, 1098, 1106, 1120, 1157, 1174, 1203, 1204, 1237, 1288, 1312, 1330, 1361, 1377, 1391, 1439, 1458, 1484, 1534, 1624, 1651, 1706, 3059, 3110, 3148, 3171, 3176, 3186, 3196, 3207, 3219, 3827
Zero-point energy: 113.3 kcal/mol
Entropy at 298.15 K (vibrations below 60 cm^-1 counted as 60): 451.2 J/(mol K)
Rotational constants (GHz): 1.505, 0.438, 0.389

CC[C@@](N)(O)Cc1ccc(F)cc1, C10H14FNO:

27
C10H14FNO
C -0.50 -0.57 -0.85
C -1.39 -2.16 0.87
H -0.55 -2.70 2.79
H 0.16 4.01 -1.54
H -1.52 -0.41 -1.19
H -1.09 0.04 2.35
C -0.55 -0.90 0.65
H -0.11 -1.45 -1.37
C -0.20 1.90 -1.24
H -1.27 2.02 -1.10
F 2.71 3.91 -1.91
H -2.37 -1.98 0.43
N -1.12 0.21 1.36
H -2.08 -1.81 2.90
C 2.53 1.59 -1.62
O 0.77 -1.24 1.11
H 2.17 -0.50 -1.35
H 1.33 -0.48 0.98
C 0.35 0.62 -1.17
C 1.94 2.84 -1.67
H -0.92 -2.97 0.31
H -0.60 1.06 1.18
C 1.73 0.49 -1.37
H 3.60 1.49 -1.78
H -2.08 -3.49 2.41
C 0.58 3.02 -1.49
C -1.53 -2.56 2.33

Vibrational wavenumbers, cm⁻¹: 53, 62, 72, 107, 172, 214, 241, 274, 322, 339, 359, 370, 385, 424, 431, 446, 471, 510, 529, 620, 645, 726, 774, 789, 796, 838, 851, 859, 875, 916, 963, 966, 983, 1000, 1036, 1038, 1086, 1107, 1142, 1178, 1184, 1234, 1240, 1265, 1282, 1302, 1319, 1331, 1352, 1375, 1414, 1448, 1453, 1478, 1488, 1511, 1521, 1552, 1640, 1657, 1663, 3045, 3051, 3060, 3096, 3114, 3117, 3134, 3182, 3184, 3215, 3215, 3502, 3589, 3802
Zero-point energy: 142.9 kcal/mol
Entropy at 298.15 K (vibrations below 60 cm^-1 counted as 60): 464.3 J/(mol K)
Rotational constants (GHz): 2.300, 0.364, 0.349

O/N=C/c1[nH]c(S)nc1O[C@@H]1NCCS1, C7H10N4O2S2:

25
C7H10N4O2S2
C 0.45 -1.82 -0.26
N 0.77 0.27 1.48
H 2.34 0.77 3.50
C 0.53 1.30 2.27
H 1.43 -0.57 -2.42
H -2.78 1.06 -0.57
H 3.00 -1.38 -2.29
C -2.41 1.65 0.25
H 2.16 -0.79 -0.04
C 1.32 -2.72 -2.56
S 1.55 1.84 3.58
N -3.03 2.68 0.69
C 1.95 -1.45 -2.02
S -0.13 -3.00 -1.49
O -4.21 2.88 -0.04
N 1.82 -1.57 -0.58
H 0.98 -2.61 -3.59
N -0.61 1.94 1.95
C -0.29 0.25 0.61
H 1.99 -3.56 -2.47
O -0.41 -0.65 -0.38
H 0.34 -2.20 0.75
C -1.17 1.27 0.87
H -4.58 3.67 0.36
H -1.03 2.73 2.40

Vibrational wavenumbers, cm⁻¹: 21, 48, 63, 88, 94, 101, 128, 158, 194, 224, 240, 274, 302, 322, 378, 390, 430, 471, 497, 531, 533, 581, 682, 689, 711, 713, 722, 770, 854, 878, 911, 920, 926, 957, 958, 992, 1010, 1038, 1050, 1158, 1176, 1185, 1208, 1208, 1252, 1270, 1312, 1328, 1361, 1390, 1392, 1447, 1462, 1469, 1489, 1517, 1534, 1621, 1685, 2726, 3008, 3080, 3104, 3118, 3144, 3156, 3547, 3656, 3847
Zero-point energy: 115.4 kcal/mol
Entropy at 298.15 K (vibrations below 60 cm^-1 counted as 60): 523.7 J/(mol K)
Rotational constants (GHz): 0.567, 0.290, 0.203